Effects of one substituent (calculated, gas phase, 298.15 K, machine-learned potential, ±2 kJ/mol):

**Bond dissociation enthalpy**

substituent: molecule | product | bond dissociation enthalpy (kJ/mol)
- acetyl: CC(=O)c1cccc(NCC(C)(C)C)c1 | CC(=O)c1cccc([NH])c1 + [CH2]C(C)(C)C | 312.0
- aminomethyl: CC(C)(C)CNc1cccc(CN)c1 | [CH2]C(C)(C)C + [NH]c1cccc(CN)c1 | 305.9
- phenyl: CC(C)(C)CNc1cccc(-c2ccccc2)c1 | [CH2]C(C)(C)C + [NH]c1cccc(-c2ccccc2)c1 | 308.7
- fluoro: CC(C)(C)CNc1cccc(F)c1 | [CH2]C(C)(C)C + [NH]c1cccc(F)c1 | 312.2
- mercapto: CC(C)(C)CNc1cccc(S)c1 | [CH2]C(C)(C)C + [NH]c1cccc(S)c1 | 310.0
- methoxycarbonyl: COC(=O)c1cccc(NCC(C)(C)C)c1 | COC(=O)c1cccc([NH])c1 + [CH2]C(C)(C)C | 311.6
- formyl: CC(C)(C)CNc1cccc(C=O)c1 | [CH2]C(C)(C)C + [NH]c1cccc(C=O)c1 | 314.4
- cyclopropyl: CC(C)(C)CNc1cccc(C2CC2)c1 | [CH2]C(C)(C)C + [NH]c1cccc(C2CC2)c1 | 306.6
- methyl: Cc1cccc(NCC(C)(C)C)c1 | Cc1cccc([NH])c1 + [CH2]C(C)(C)C | 305.6
- bromo: CC(C)(C)CNc1cccc(Br)c1 | [CH2]C(C)(C)C + [NH]c1cccc(Br)c1 | 312.6
- tert-butyl: CC(C)(C)CNc1cccc(C(C)(C)C)c1 | [CH2]C(C)(C)C + CC(C)(C)c1cccc([NH])c1 | 306.0
- ethynyl: C#Cc1cccc(NCC(C)(C)C)c1 | C#Cc1cccc([NH])c1 + [CH2]C(C)(C)C | 311.0

- acetamido: CC(=O)NNC(=O)NC(F)(F)F | CC(=O)NNC(=O)[N]C(F)(F)F + [H] | 430.0
- dihydroxyboryl: O=C(NB(O)O)NC(F)(F)F | O=C([N]C(F)(F)F)NB(O)O + [H] | 470.7
- oxiranyl: O=C(NC1CO1)NC(F)(F)F | O=C([N]C(F)(F)F)NC1CO1 + [H] | 466.8
- methoxy: CONC(=O)NC(F)(F)F | CONC(=O)[N]C(F)(F)F + [H] | 474.3
- H: NC(=O)NC(F)(F)F | NC(=O)[N]C(F)(F)F + [H] | 466.3
- chloro: O=C(NCl)NC(F)(F)F | O=C([N]C(F)(F)F)NCl + [H] | 470.2

**Deprotonation enthalpy**

substituent: molecule | product | deprotonation enthalpy (kJ/mol)
- fluoro: CS(=O)(=O)C1CN(F)CCO1 | CS(=O)(=O)[C-]1CN(F)CCO1 | 1518.1
- phenyl: CS(=O)(=O)C1CN(c2ccccc2)CCO1 | CS(=O)(=O)[C-]1CN(c2ccccc2)CCO1 | 1526.1
- dimethylamino: CN(C)N1CCOC(S(C)(=O)=O)C1 | CN(C)N1CCO[C-](S(C)(=O)=O)C1 | 1549.2
- methoxycarbonyl: COC(=O)N1CCOC(S(C)(=O)=O)C1 | COC(=O)N1CCO[C-](S(C)(=O)=O)C1 | 1522.9
- H: CS(=O)(=O)C1CNCCO1 | CS(=O)(=O)[C-]1CNCCO1 | 1543.2
- acetoxy: CC(=O)ON1CCOC(S(C)(=O)=O)C1 | CC(=O)ON1CCO[C-](S(C)(=O)=O)C1 | 1498.0
- carboxy: CS(=O)(=O)C1CN(C(=O)O)CCO1 | CS(=O)(=O)[C-]1CN(C(=O)O)CCO1 | 1520.7
- ethyl: CCN1CCOC(S(C)(=O)=O)C1 | CCN1CCO[C-](S(C)(=O)=O)C1 | 1547.7
- methyl: CN1CCOC(S(C)(=O)=O)C1 | CN1CCO[C-](S(C)(=O)=O)C1 | 1549.9
- cyano: CS(=O)(=O)C1CN(C#N)CCO1 | CS(=O)(=O)[C-]1CN(C#N)CCO1 | 1488.6
- amino: CS(=O)(=O)C1CN(N)CCO1 | CS(=O)(=O)[C-]1CN(N)CCO1 | 1535.5
- mercapto: CS(=O)(=O)C1CN(S)CCO1 | CS(=O)(=O)[C-]1CN(S)CCO1 | 1522.7